Enthalpies of isomers of C9H17NO (computed, gas phase, 298.15 K, from a machine-learned potential, ±0.2 kcal/mol):

isomer: enthalpy above the lowest of these (kcal/mol)
- CC(=O)[C@H]1CCC[C@@H]1N(C)C: 0.0
- CC(=O)[C@H]1CCC[C@H]1N(C)C: 1.0